Computed conformers (isolated molecules, atoms numbered as in the SMILES, hydrogens last, from a machine-learned potential, ±0.004 eV)

CN(C)C[C@@H](O)CBr

conformer	shape	energy above the lowest (eV)
1	C1-N2-C4-C5 76°; N2-C4-C5-O6 48°; C4-C5-O6-H18 -29°; C4-C5-C7-Br8 68°; hydrogen bond O6-H···N2 2.09 Å	0.000
2	C1-N2-C4-C5 75°; N2-C4-C5-O6 48°; C4-C5-O6-H18 -28°; C4-C5-C7-Br8 -57°; hydrogen bond O6-H···N2 2.12 Å	0.042
3	C1-N2-C4-C5 168°; N2-C4-C5-O6 -177°; C4-C5-O6-H18 178°; C4-C5-C7-Br8 -180°	0.063
4	C1-N2-C4-C5 74°; N2-C4-C5-O6 48°; C4-C5-O6-H18 -31°; C4-C5-C7-Br8 172°; hydrogen bond O6-H···N2 2.12 Å	0.066
5	C1-N2-C4-C5 161°; N2-C4-C5-O6 178°; C4-C5-O6-H18 73°; C4-C5-C7-Br8 -65°	0.068

CN(C)C[C@@H](O)CC#N

conformer	shape	energy above the lowest (eV)
1	C1-N2-C4-C5 -161°; N2-C4-C5-O6 50°; C4-C5-O6-H19 -32°; C4-C5-C7-C8 64°; hydrogen bond O6-H···N2 2.12 Å	0.000
2	C1-N2-C4-C5 -160°; N2-C4-C5-O6 49°; C4-C5-O6-H19 -30°; C4-C5-C7-C8 -55°; hydrogen bond O6-H···N2 2.12 Å	0.024
3	C1-N2-C4-C5 -163°; N2-C4-C5-O6 49°; C4-C5-O6-H19 -32°; C4-C5-C7-C8 174°; hydrogen bond O6-H···N2 2.14 Å	0.065
4	C1-N2-C4-C5 -107°; N2-C4-C5-O6 -53°; C4-C5-O6-H19 44°; C4-C5-C7-C8 60°; hydrogen bond O6-H···N2 2.20 Å	0.083
5	C1-N2-C4-C5 164°; N2-C4-C5-O6 -180°; C4-C5-O6-H19 61°; C4-C5-C7-C8 -63°	0.096

CN(C)C[C@@H](O)CS(C)(=O)=O

conformer	shape	energy above the lowest (eV)
1	C1-N2-C4-C5 -161°; N2-C4-C5-O6 49°; C4-C5-O6-H21 -33°; C4-C5-C7-S8 168°; C5-C7-S8-C9 71°; hydrogen bond O6-H···N2 2.10 Å	0.000
2	C1-N2-C4-C5 78°; N2-C4-C5-O6 50°; C4-C5-O6-H21 -32°; C4-C5-C7-S8 -66°; C5-C7-S8-C9 -72°; hydrogen bond O6-H···N2 2.09 Å	0.054
3	C1-N2-C4-C5 -162°; N2-C4-C5-O6 47°; C4-C5-O6-H21 -30°; C4-C5-C7-S8 66°; C5-C7-S8-C9 167°; hydrogen bond O6-H···N2 2.08 Å	0.086
4	C1-N2-C4-C5 78°; N2-C4-C5-O6 51°; C4-C5-O6-H21 -33°; C4-C5-C7-S8 86°; C5-C7-S8-C9 75°; hydrogen bond O6-H···N2 2.13 Å	0.098

CN(C)C[C@@H](O)Cc1ccccc1

conformer	shape	energy above the lowest (eV)
1	C1-N2-C4-C5 -162°; N2-C4-C5-O6 50°; C4-C5-O6-H23 -32°; C4-C5-C7-C8 65°; C5-C7-C8-C9 -104°; hydrogen bond O6-H···N2 2.14 Å	0.000
2	C1-N2-C4-C5 -160°; N2-C4-C5-O6 50°; C4-C5-O6-H23 -32°; C4-C5-C7-C8 -52°; C5-C7-C8-C9 107°; hydrogen bond O6-H···N2 2.13 Å	0.011
3	C1-N2-C4-C5 -162°; N2-C4-C5-O6 48°; C4-C5-O6-H23 -32°; C4-C5-C7-C8 171°; C5-C7-C8-C9 72°; hydrogen bond O6-H···N2 2.12 Å	0.028
4	C1-N2-C4-C5 171°; N2-C4-C5-O6 -178°; C4-C5-O6-H23 69°; C4-C5-C7-C8 -62°; C5-C7-C8-C9 91°	0.072
5	C1-N2-C4-C5 168°; N2-C4-C5-O6 -180°; C4-C5-O6-H23 178°; C4-C5-C7-C8 -180°; C5-C7-C8-C9 94°	0.094

COC(=O)CC(O)CC(=O)OC

conformer	shape	energy above the lowest (eV)
1	C1-O2-C3-O4 1°; O2-C3-C5-C6 -170°; C3-C5-C6-O7 -61°; C5-C6-O7-H19 61°; C5-C6-C8-C9 -68°; hydrogen bond O7-H···O4 2.06 Å	0.000
2	C1-O2-C3-O4 -1°; O2-C3-C5-C6 177°; C3-C5-C6-O7 167°; C5-C6-O7-H19 70°; C5-C6-C8-C9 -65°; hydrogen bond O7-H···O10 2.04 Å	0.031
3	C1-O2-C3-O4 1°; O2-C3-C5-C6 -169°; C3-C5-C6-O7 -62°; C5-C6-O7-H19 65°; C5-C6-C8-C9 -173°; hydrogen bond O7-H···O4 2.10 Å	0.033
4	C1-O2-C3-O4 -2°; O2-C3-C5-C6 -117°; C3-C5-C6-O7 56°; C5-C6-O7-H19 178°; C5-C6-C8-C9 -179°; hydrogen bond O7-H···O10 2.03 Å	0.037
5	C1-O2-C3-O4 -4°; O2-C3-C5-C6 -156°; C3-C5-C6-O7 -56°; C5-C6-O7-H19 51°; C5-C6-C8-C9 -54°; hydrogen bond O7-H···O4 1.97 Å	0.048